**Reaction enthalpies from bond strengths (computed, gas phase, 298.15 K, bond dissociation enthalpies in kcal/mol, ±0.5 kcal/mol)**

CCCS(C)=O + O (water) → CCO (ethanol) + CS(C)=O (dimethyl sulfoxide); broken C-C in CCCS(C)=O 89.2, O-H in O (water) 118.6; formed C-O in CCO (ethanol) 93.9, C-H in CS(C)=O (dimethyl sulfoxide) 101.5; ΔH 207.8 - 195.4 = 12.4 kcal/mol

CN(C)CCCC=O + CCl (chloromethane) → C (methane) + CN(C)C(Cl)CCC=O; broken H-C in CN(C)CCCC=O 92.8, C-Cl in CCl (chloromethane) 83.6; formed H-C in C (methane) 104.7, C-Cl in CN(C)C(Cl)CCC=O 83.9; ΔH 176.4 - 188.6 = -12.2 kcal/mol

CN(C)CCCCN + [H][H] (hydrogen) → CCCN(C)C + CN (methylamine); broken C-C in CN(C)CCCCN 82.0, H-H in [H][H] (hydrogen) 104.1; formed C-H in CCCN(C)C 101.2, C-H in CN (methylamine) 92.7; ΔH 186.1 - 193.9 = -7.8 kcal/mol

CN(C)CCCCO + CCl (chloromethane) → CCCN(C)C + OCCCl; broken C-C in CN(C)CCCCO 92.6, C-Cl in CCl (chloromethane) 83.6; formed C-C in CCCN(C)C 89.1, C-Cl in OCCCl 86.0; ΔH 176.2 - 175.1 = 1.1 kcal/mol

CN(C)CCCN(C)C + ClCl (chlorine) → CN(C)CCCl + CN(C)CCl; broken C-C in CN(C)CCCN(C)C 80.7, Cl-Cl in ClCl (chlorine) 57.8; formed C-Cl in CN(C)CCCl 83.9, C-Cl in CN(C)CCl 81.9; ΔH 138.5 - 165.8 = -27.3 kcal/mol